**Bond lengths and angles, computed (isolated molecules, atoms numbered as in the SMILES, hydrogens last)**

C=C[C@H](CC(C)=O)O/C=C/N(C)C

| bond | length (Å) |
| --- | --- |
| C1=C2 | 1.331 |
| C2-C3 | 1.497 |
| C3-C4 | 1.521 |
| C4-C5 | 1.519 |
| C5-C6 | 1.502 |
| C5=O7 | 1.211 |
| C3-O8 | 1.432 |
| O8-C9 | 1.380 |
| C9=C10 | 1.338 |
| C10-N11 | 1.392 |
| N11-C12 | 1.451 |
| N11-C13 | 1.444 |
| C1-H14 | 1.082 |
| C1-H15 | 1.080 |
| C2-H16 | 1.085 |
| C3-H17 | 1.094 |
| C4-H18 | 1.089 |
| C4-H19 | 1.090 |
| C6-H20 | 1.091 |
| C6-H21 | 1.085 |
| C6-H22 | 1.090 |
| C9-H23 | 1.082 |
| C10-H24 | 1.083 |
| C12-H25 | 1.088 |
| C12-H26 | 1.098 |
| C12-H27 | 1.088 |
| C13-H28 | 1.100 |
| C13-H29 | 1.089 |
| C13-H30 | 1.088 |

| angle | value (degrees) |
| --- | --- |
| C1-C2-C3 | 123.6 |
| C2-C3-C4 | 111.9 |
| C2-C3-O8 | 111.2 |
| C4-C3-O8 | 105.3 |
| C3-C4-C5 | 109.4 |
| C4-C5-C6 | 117.2 |
| C4-C5-O7 | 120.1 |
| C6-C5-O7 | 122.6 |
| C3-O8-C9 | 113.8 |
| O8-C9-C10 | 119.2 |
| C9-C10-N11 | 126.4 |
| C10-N11-C12 | 113.9 |
| C10-N11-C13 | 115.5 |
| C12-N11-C13 | 113.2 |

C=C[C@H](CC(C)=O)O/C=C\N(C)C

| bond | length (Å) |
| --- | --- |
| C1=C2 | 1.331 |
| C2-C3 | 1.497 |
| C3-C4 | 1.517 |
| C4-C5 | 1.521 |
| C5-C6 | 1.503 |
| C5=O7 | 1.210 |
| C3-O8 | 1.432 |
| O8-C9 | 1.376 |
| C9=C10 | 1.341 |
| C10-N11 | 1.390 |
| N11-C12 | 1.451 |
| N11-C13 | 1.452 |
| C1-H14 | 1.080 |
| C1-H15 | 1.082 |
| C2-H16 | 1.085 |
| C3-H17 | 1.093 |
| C4-H18 | 1.092 |
| C4-H19 | 1.091 |
| C6-H20 | 1.085 |
| C6-H21 | 1.091 |
| C6-H22 | 1.091 |
| C9-H23 | 1.082 |
| C10-H24 | 1.082 |
| C12-H25 | 1.089 |
| C12-H26 | 1.088 |
| C12-H27 | 1.098 |
| C13-H28 | 1.089 |
| C13-H29 | 1.084 |
| C13-H30 | 1.097 |

| angle | value (degrees) |
| --- | --- |
| C1-C2-C3 | 123.5 |
| C2-C3-C4 | 112.3 |
| C2-C3-O8 | 111.0 |
| C4-C3-O8 | 104.8 |
| C3-C4-C5 | 110.6 |
| C4-C5-C6 | 117.0 |
| C4-C5-O7 | 120.7 |
| C6-C5-O7 | 122.3 |
| C3-O8-C9 | 113.4 |
| O8-C9-C10 | 124.8 |
| C9-C10-N11 | 131.3 |
| C10-N11-C12 | 113.6 |
| C10-N11-C13 | 118.1 |
| C12-N11-C13 | 112.2 |

Nc1nc2ccc(C3CC3)cc2[nH]1

| bond | length (Å) |
| --- | --- |
| N1-C2 | 1.382 |
| C2:N3 | 1.302 |
| N3:C4 | 1.393 |
| C4:C5 | 1.391 |
| C5:C6 | 1.388 |
| C6:C7 | 1.407 |
| C7-C8 | 1.486 |
| C8-C9 | 1.508 |
| C9-C10 | 1.498 |
| C7:C11 | 1.394 |
| C11:C12 | 1.387 |
| C12:N13 | 1.387 |
| N13:C2 | 1.372 |
| C12:C4 | 1.402 |
| C10-C8 | 1.508 |
| N1-H14 | 1.008 |
| N1-H15 | 1.008 |
| C5-H16 | 1.080 |
| C6-H17 | 1.082 |
| C8-H18 | 1.081 |
| C9-H19 | 1.079 |
| C9-H20 | 1.080 |
| C10-H21 | 1.079 |
| C10-H22 | 1.080 |
| C11-H23 | 1.082 |
| N13-H24 | 1.003 |

| angle | value (degrees) |
| --- | --- |
| N1-C2-N3 | 125.4 |
| N1-C2-N13 | 120.5 |
| N3-C2-N13 | 114.1 |
| C2-N3-C4 | 104.3 |
| N3-C4-C5 | 130.1 |
| N3-C4-C12 | 110.6 |
| C5-C4-C12 | 119.3 |
| C4-C5-C6 | 118.2 |
| C5-C6-C7 | 122.3 |
| C6-C7-C8 | 121.4 |
| C6-C7-C11 | 119.6 |
| C8-C7-C11 | 119.0 |
| C7-C8-C9 | 120.8 |
| C7-C8-C10 | 120.6 |

CS(=O)(=O)COC(=O)OCCCl

| bond | length (Å) |
| --- | --- |
| C1-S2 | 1.764 |
| S2=O3 | 1.431 |
| S2=O4 | 1.432 |
| S2-C5 | 1.793 |
| C5-O6 | 1.411 |
| O6-C7 | 1.352 |
| C7=O8 | 1.197 |
| C7-O9 | 1.327 |
| O9-C10 | 1.439 |
| C10-C11 | 1.512 |
| C11-Cl12 | 1.779 |
| C1-H13 | 1.086 |
| C1-H14 | 1.086 |
| C1-H15 | 1.087 |
| C5-H16 | 1.086 |
| C5-H17 | 1.088 |
| C10-H18 | 1.085 |
| C10-H19 | 1.087 |
| C11-H20 | 1.085 |
| C11-H21 | 1.085 |

| angle | value (degrees) |
| --- | --- |
| C1-S2-O3 | 109.2 |
| C1-S2-O4 | 107.9 |
| C1-S2-C5 | 103.2 |
| O3-S2-O4 | 121.3 |
| O3-S2-C5 | 106.3 |
| O4-S2-C5 | 107.4 |
| S2-C5-O6 | 109.3 |
| C5-O6-C7 | 114.6 |
| O6-C7-O8 | 125.7 |
| O6-C7-O9 | 107.1 |
| O8-C7-O9 | 127.2 |
| C7-O9-C10 | 114.3 |
| O9-C10-C11 | 109.5 |
| C10-C11-Cl12 | 108.3 |

CC(=O)N[C@H]1CCN1

| bond | length (Å) |
| --- | --- |
| C1-C2 | 1.509 |
| C2=O3 | 1.218 |
| C2-N4 | 1.364 |
| N4-C5 | 1.430 |
| C5-C6 | 1.540 |
| C6-C7 | 1.538 |
| C7-N8 | 1.483 |
| N8-C5 | 1.474 |
| C1-H9 | 1.089 |
| C1-H10 | 1.088 |
| C1-H11 | 1.086 |
| N4-H12 | 1.005 |
| C5-H13 | 1.090 |
| C6-H14 | 1.085 |
| C6-H15 | 1.088 |
| C7-H16 | 1.092 |
| C7-H17 | 1.087 |
| N8-H18 | 1.012 |

| angle | value (degrees) |
| --- | --- |
| C1-C2-O3 | 122.0 |
| C1-C2-N4 | 115.0 |
| O3-C2-N4 | 122.9 |
| C2-N4-C5 | 123.3 |
| N4-C5-C6 | 119.5 |
| N4-C5-N8 | 114.1 |
| C6-C5-N8 | 88.6 |
| C5-C6-C7 | 85.7 |
| C6-C7-N8 | 88.3 |
| C7-N8-C5 | 90.1 |

NC(=O)c1cccc(/C=C/C(F)(F)F)c1

| bond | length (Å) |
| --- | --- |
| N1-C2 | 1.365 |
| C2=O3 | 1.216 |
| C2-C4 | 1.498 |
| C4:C5 | 1.396 |
| C5:C6 | 1.389 |
| C6:C7 | 1.389 |
| C7:C8 | 1.398 |
| C8-C9 | 1.466 |
| C9=C10 | 1.334 |
| C10-C11 | 1.489 |
| C11-F12 | 1.336 |
| C11-F13 | 1.341 |
| C11-F14 | 1.341 |
| C8:C15 | 1.396 |
| C15:C4 | 1.389 |
| N1-H16 | 1.002 |
| N1-H17 | 1.004 |
| C5-H18 | 1.081 |
| C6-H19 | 1.080 |
| C7-H20 | 1.082 |
| C9-H21 | 1.083 |
| C10-H22 | 1.081 |
| C15-H23 | 1.081 |

| angle | value (degrees) |
| --- | --- |
| N1-C2-O3 | 122.1 |
| N1-C2-C4 | 116.2 |
| O3-C2-C4 | 121.7 |
| C2-C4-C5 | 123.1 |
| C2-C4-C15 | 117.0 |
| C5-C4-C15 | 119.9 |
| C4-C5-C6 | 119.8 |
| C5-C6-C7 | 120.0 |
| C6-C7-C8 | 120.8 |
| C7-C8-C9 | 118.7 |
| C7-C8-C15 | 118.6 |
| C9-C8-C15 | 122.7 |
| C8-C9-C10 | 125.9 |
| C9-C10-C11 | 122.3 |